Calculated vibrations (gas phase, harmonic)

COS(=O)(=O)c1cccc(C(C)=O)c1, C9H10O4S

Frequencies (harmonic, cm-1): 25, 46, 77, 112, 121, 145, 176, 180, 233, 258, 292, 316, 356, 379, 421, 460, 478, 512, 563, 594, 609, 632, 691, 701, 787, 825, 842, 926, 970, 971, 1014, 1020, 1049, 1057, 1102, 1108, 1136, 1182, 1188, 1204, 1220, 1293, 1320, 1345, 1399, 1429, 1449, 1475, 1478, 1488, 1503, 1513, 1514, 1625, 1644, 1751, 3047, 3055, 3118, 3148, 3169, 3185, 3198, 3211, 3211, 3218
Zero-point energy: 477.1 kJ/mol
Entropy at 298.15 K (vibrations below 60 cm^-1 counted as 60): 487.0 J/(mol K)
Rotational constants (GHz): 1.172, 0.381, 0.336

COS(=O)(=O)c1cccc(C(F)F)c1, C8H8F2O3S

Frequencies (harmonic, cm-1): 20, 25, 72, 115, 119, 155, 172, 222, 255, 279, 311, 344, 379, 434, 464, 491, 520, 554, 578, 602, 675, 699, 745, 803, 822, 902, 951, 963, 1011, 1015, 1055, 1099, 1113, 1124, 1141, 1187, 1191, 1204, 1218, 1261, 1308, 1343, 1391, 1405, 1430, 1467, 1476, 1504, 1514, 1517, 1633, 1654, 3056, 3091, 3149, 3186, 3199, 3211, 3216, 3219
Zero-point energy: 414.3 kJ/mol
Entropy at 298.15 K (vibrations below 60 cm^-1 counted as 60): 478.0 J/(mol K)
Rotational constants (GHz): 1.143, 0.371, 0.323

COS(=O)(=O)c1cccc(C=O)c1, C8H8O4S

Frequencies (harmonic, cm-1): 28, 70, 97, 124, 134, 173, 231, 238, 258, 294, 318, 357, 433, 449, 485, 520, 588, 601, 656, 698, 742, 802, 821, 886, 922, 968, 1013, 1016, 1026, 1057, 1099, 1126, 1181, 1187, 1203, 1212, 1247, 1316, 1346, 1406, 1432, 1462, 1476, 1503, 1512, 1514, 1628, 1646, 1760, 2947, 3056, 3149, 3186, 3188, 3197, 3208, 3217
Zero-point energy: 403.2 kJ/mol
Entropy at 298.15 K (vibrations below 60 cm^-1 counted as 60): 458.0 J/(mol K)
Rotational constants (GHz): 1.457, 0.426, 0.393

COS(=O)(=O)c1cccc(CC(C)=O)c1, C10H12O4S

Frequencies (harmonic, cm-1): 21, 25, 41, 76, 88, 119, 134, 146, 170, 233, 258, 274, 317, 322, 377, 403, 445, 472, 488, 520, 548, 585, 602, 646, 704, 718, 789, 804, 828, 876, 916, 921, 953, 1009, 1014, 1026, 1048, 1058, 1109, 1125, 1162, 1188, 1189, 1204, 1213, 1238, 1264, 1302, 1328, 1344, 1398, 1427, 1465, 1471, 1475, 1482, 1488, 1503, 1514, 1515, 1627, 1648, 1776, 3042, 3055, 3063, 3111, 3127, 3148, 3167, 3184, 3184, 3192, 3203, 3219
Zero-point energy: 551.0 kJ/mol
Entropy at 298.15 K (vibrations below 60 cm^-1 counted as 60): 519.5 J/(mol K)
Rotational constants (GHz): 1.146, 0.291, 0.267

COS(=O)(=O)c1cccc(F)c1, C7H7FO3S

Frequencies (harmonic, cm-1): 24, 60, 88, 144, 162, 224, 241, 290, 325, 334, 436, 455, 513, 516, 532, 593, 631, 690, 718, 788, 808, 906, 918, 930, 1000, 1017, 1034, 1092, 1112, 1176, 1184, 1200, 1216, 1268, 1299, 1339, 1401, 1470, 1472, 1502, 1517, 1517, 1643, 1648, 3065, 3155, 3187, 3203, 3219, 3225, 3226
Zero-point energy: 357.2 kJ/mol
Entropy at 298.15 K (vibrations below 60 cm^-1 counted as 60): 438.2 J/(mol K)
Rotational constants (GHz): 1.727, 0.520, 0.464